## Deprotonation enthalpies (computed, gas phase, 298.15 K, ±2 kJ/mol)

### CSCOC(=O)NCO

| ion formed | atom | deprotonation enthalpy (kJ/mol) |
| --- | --- | --- |
| CSCOC(=O)[N-]CO | N | 1460.0 |
| CSCOC(=O)NC[O-] | O | 1510.0 |

### CSCOC(=O)NCS

| ion formed | atom | deprotonation enthalpy (kJ/mol) |
| --- | --- | --- |
| CSCOC(=O)NC[S-] | S | 1425.4 |
| CSCOC(=O)[N-]CS | N | 1445.7 |